## Computed proton affinities (isolated molecules, 298.15 K, machine-learned potential, ±0.6 kcal/mol)

### O=C(C=CC(O)c1ccc(Cl)cc1)C(F)(F)F

ion formed: atom; proton affinity (kcal/mol)
O=C(C=CC([OH2+])c1ccc(Cl)cc1)C(F)(F)F: O; 196.0
OC(C=CC(=[OH+])C(F)(F)F)c1ccc(Cl)cc1: O; 192.2

### O=S1(=O)CCC=C1C(F)(F)F

O=S1(=[OH+])CCC=C1C(F)(F)F: O; 188.9